Calculated molecules in contact (isolated molecules, best geometry found, against the relaxed molecules far apart, ±0.4 kJ/mol):

pair	binding energy (kJ/mol)
SCC1CCC1 with CC(C)=O	22
CCCC(=N)O with COC	40
BrN1C=CCC1 with C1CCOC1	23
C=C/C=C/CCl with COC	21
O=C(O)/C=C/P with CNC	55
CC#N with C#C	12

24
CCCC(=N)O and COC, binding energy 40 kJ/mol
C -3.039 0.159 0.391
C -2.438 1.557 0.367
C -1.370 1.715 -0.716
C -0.226 0.758 -0.533
N 0.183 -0.130 -1.352
O 0.369 0.917 0.654
H -2.280 -0.588 0.622
H -3.474 -0.097 -0.576
H -3.823 0.083 1.142
H -3.222 2.294 0.187
H -1.995 1.788 1.335
H -1.805 1.556 -1.702
H -0.967 2.729 -0.685
H -0.389 -0.108 -2.189
H 1.102 0.266 0.730
C 3.323 -0.627 -0.177
O 2.401 -0.886 0.870
C 1.851 -2.188 0.749
H 3.693 0.384 -0.036
H 4.157 -1.330 -0.126
H 2.827 -0.704 -1.145
H 1.172 -2.328 1.585
H 2.644 -2.938 0.797
H 1.306 -2.282 -0.191

25
BrN1C=CCC1 and C1CCOC1, binding energy 23 kJ/mol
Br -2.934 -0.373 -1.308
N -1.310 -0.863 -0.451
C -1.525 -1.719 0.656
C -0.582 -2.659 0.748
C 0.374 -2.525 -0.410
C -0.423 -1.629 -1.365
H -2.323 -1.485 1.342
H -0.455 -3.327 1.584
H 0.644 -3.474 -0.869
H 1.294 -2.025 -0.097
H 0.192 -0.940 -1.937
H -1.029 -2.242 -2.035
C -0.245 2.399 0.214
C 0.792 2.180 1.312
C 1.400 0.857 0.880
O 1.424 0.891 -0.546
C 0.471 1.852 -1.016
H -0.535 3.441 0.094
H -1.137 1.807 0.416
H 1.547 2.966 1.290
H 0.361 2.138 2.310
H 2.421 0.709 1.229
H 0.781 0.021 1.221
H 1.013 2.636 -1.550
H -0.216 1.365 -1.709